# Molecules in contact, calculated (isolated molecules, best geometry found, against the relaxed molecules far apart, machine-learned potential, ±0.1 kcal/mol)

{"pair": "O=CCC[SiH3] with ammonia (N)", "binding_energy_kcal_per_mol": 4.2}
{"pair": "Cc1cccs1 with furan (c1ccoc1)", "binding_energy_kcal_per_mol": 3.8}

17
O=CCC[SiH3] and N, binding energy 4.2 kcal/mol
O -1.0383 -1.4343 0.8837
C -1.8706 -0.8906 0.1965
C -1.7212 0.4680 -0.4230
C -0.3514 1.1097 -0.2320
Si 0.9953 0.4050 -1.3305
H -2.8359 -1.3909 0.0031
H -2.5192 1.0763 0.0185
H -1.9944 0.3732 -1.4793
H -0.4220 2.1749 -0.4614
H -0.0353 1.0243 0.8069
H 2.2791 1.0904 -1.1090
H 1.1517 -1.0526 -1.1724
H 0.5779 0.6447 -2.7345
N 1.9548 -0.6580 1.6106
H 2.1255 -0.5051 2.5957
H 1.0531 -1.1142 1.5304
H 2.6510 -1.3209 1.2966

21
Cc1cccs1 and c1ccoc1, binding energy 3.8 kcal/mol
C 1.5610 0.4515 -1.2214
C 0.4791 1.3525 -0.7237
C 0.4372 2.0570 0.4463
C -0.7886 2.7554 0.6391
C -1.6605 2.5686 -0.3940
S -0.9896 1.5503 -1.5991
H 2.4363 0.5469 -0.5821
H 1.8542 0.6983 -2.2410
H 1.2386 -0.5905 -1.2021
H 1.2545 2.0601 1.1521
H -1.0083 3.3693 1.4988
H -2.6450 2.9855 -0.5198
C -1.0724 -2.1690 -0.0726
C 0.0141 -3.0908 0.0840
C 0.8056 -2.5731 1.0541
O 0.2967 -1.3986 1.5126
C -0.8478 -1.1704 0.8147
H -1.8987 -2.2359 -0.7569
H 0.1792 -4.0092 -0.4502
H 1.7186 -2.9012 1.5150
H -1.3644 -0.2568 1.0462